**Bond dissociation enthalpy by substituent, calculated (gas phase, 298.15 K, machine-learned potential, ±0.02 eV)**

substituent: molecule | product | bond dissociation enthalpy (eV)
bromo: CC(CS)CBr | C[C](CS)CBr + [H] | 4.023
H: CC(C)CS | C[C](C)CS + [H] | 4.123
cyclopropyl: CC(CS)CC1CC1 | C[C](CS)CC1CC1 + [H] | 4.124
ethyl: CCCC(C)CS | CCC[C](C)CS + [H] | 4.127
methylthio: CSCC(C)CS | CSC[C](C)CS + [H] | 4.128
amino: CC(CN)CS | C[C](CN)CS + [H] | 4.141
phenyl: CC(CS)Cc1ccccc1 | C[C](CS)Cc1ccccc1 + [H] | 4.142
vinyl: C=CCC(C)CS | C=CC[C](C)CS + [H] | 4.143
acetamido: CC(=O)NCC(C)CS | C[C](CS)CNC(C)=O + [H] | 4.153
fluoro: CC(CF)CS | C[C](CF)CS + [H] | 4.185
carboxy: CC(CS)CC(=O)O | C[C](CS)CC(=O)O + [H] | 4.194
nitro: CC(CS)C[N+](=O)[O-] | C[C](CS)C[N+](=O)[O-] + [H] | 4.201

amino: NCC(N)Cc1ccccc1 | [NH]C(CN)Cc1ccccc1 + [H] | 4.353
dimethylamino: CN(C)CC(N)Cc1ccccc1 | CN(C)CC([NH])Cc1ccccc1 + [H] | 4.358
ethyl: CCCC(N)Cc1ccccc1 | CCCC([NH])Cc1ccccc1 + [H] | 4.360
methyl: CCC(N)Cc1ccccc1 | CCC([NH])Cc1ccccc1 + [H] | 4.375
acetoxy: CC(=O)OCC(N)Cc1ccccc1 | CC(=O)OCC([NH])Cc1ccccc1 + [H] | 4.384
mercapto: NC(CS)Cc1ccccc1 | [NH]C(CS)Cc1ccccc1 + [H] | 4.389
acetyl: CC(=O)CC(N)Cc1ccccc1 | CC(=O)CC([NH])Cc1ccccc1 + [H] | 4.392
formyl: NC(CC=O)Cc1ccccc1 | [NH]C(CC=O)Cc1ccccc1 + [H] | 4.397
phenyl: NC(Cc1ccccc1)Cc1ccccc1 | [NH]C(Cc1ccccc1)Cc1ccccc1 + [H] | 4.397
methoxycarbonyl: COC(=O)CC(N)Cc1ccccc1 | COC(=O)CC([NH])Cc1ccccc1 + [H] | 4.397
methylthio: CSCC(N)Cc1ccccc1 | CSCC([NH])Cc1ccccc1 + [H] | 4.403
nitro: NC(Cc1ccccc1)C[N+](=O)[O-] | [NH]C(Cc1ccccc1)C[N+](=O)[O-] + [H] | 4.441